## Calculated binding of pairs of molecules (isolated molecules, best geometry found, against the relaxed molecules far apart, from a machine-learned potential, ±0.4 kJ/mol)

pair: interaction energy (kJ/mol)
- C[C@@H](C=O)CN with fluoromethane (CF): -9.5
- acetylene (C#C) with chlorobenzene (Clc1ccccc1): -9.9
- O=COC[SiH3] with dimethylamine (CNC): -19.9
- N#CCC=C=O with pyrrole (c1cc[nH]c1): -33.6
- C[C@@](N)(S)C#N with tetrahydrofuran (C1CCOC1): -37.5
- N/C=C/CCl with formamide (NC=O): -43.1

20
C[C@@H](C=O)CN and CF, interaction energy -9.5 kJ/mol
C -2.0278 1.1603 -0.7527
C -0.7649 0.5670 -0.1548
C 0.2802 1.6247 0.1064
O 0.2366 2.7471 -0.3414
C -1.0352 -0.2164 1.1307
N 0.1469 -0.9833 1.5180
H -2.5180 1.8184 -0.0352
H -2.7256 0.3714 -1.0286
H -1.7970 1.7524 -1.6343
H -0.3136 -0.1365 -0.8660
H 1.1122 1.3107 0.7579
H -1.2689 0.4832 1.9365
H -1.9271 -0.8330 0.9769
H 0.0142 -1.4003 2.4289
H 0.2948 -1.7404 0.8623
C 2.5157 -1.2592 -0.9754
F 1.4346 -2.1292 -1.0704
H 2.4464 -0.5374 -1.7849
H 2.4666 -0.7605 -0.0113
H 3.4300 -1.8389 -1.0626

16
C#C and Clc1ccccc1, interaction energy -9.9 kJ/mol
C -0.3792 -2.6359 2.4508
C -0.4022 -1.6053 1.8297
H -0.3576 -3.5458 2.9971
H -0.4227 -0.6950 1.2793
Cl 2.2478 -1.1843 -1.8309
C 1.0475 -0.1110 -1.1986
C 1.4230 0.8694 -0.2893
C 0.4529 1.7285 0.2155
C -0.8736 1.6050 -0.1849
C -1.2323 0.6155 -1.0945
C -0.2726 -0.2498 -1.6075
H 2.4551 0.9515 0.0163
H 0.7366 2.4933 0.9240
H -1.6230 2.2754 0.2098
H -2.2615 0.5134 -1.4067
H -0.5384 -1.0250 -2.3102

21
O=COC[SiH3] and CNC, interaction energy -19.9 kJ/mol
O 0.6882 2.8458 1.4609
C -0.5070 2.8208 1.3603
O -1.1994 2.2029 0.3999
C -0.3934 1.5167 -0.5902
Si -1.5252 0.3687 -1.5607
H -1.2006 3.3029 2.0547
H 0.0814 2.2617 -1.2308
H 0.3956 0.9617 -0.0902
H -2.2592 -0.5407 -0.6655
H -0.7372 -0.3672 -2.5653
H -2.5136 1.2058 -2.2757
C 0.1877 -1.5672 1.3323
N 0.3759 -1.6138 -0.1094
C 1.7845 -1.6000 -0.4723
H -0.8739 -1.6197 1.5658
H 0.5709 -0.6187 1.7111
H 0.7074 -2.3726 1.8657
H -0.0549 -2.4522 -0.4751
H 1.8859 -1.6741 -1.5532
H 2.3631 -2.4074 -0.0071
H 2.2238 -0.6534 -0.1553